Molecules relaxed and distorted: calculated positions (Å); atoms in the order of the SMILES, hydrogens last

## CC(C)(C)[C@H]1O[C@H]1C(F)(F)F

Relaxed:
atom  x (Å)   y (Å)   z (Å)
C1    -1.862  0.117   0.260
C2    -0.439  -0.318  0.608
C3    -0.043  -1.538  -0.214
C4    -0.361  -0.684  2.093
C5    0.462   0.888   0.434
O6    1.882   0.718   0.331
C7    1.210   1.380   -0.727
C8    1.268   0.764   -2.109
F9    1.943   1.583   -2.926
F10   1.873   -0.415  -2.143
F11   0.043   0.619   -2.637
H12   -1.946  0.369   -0.797
H13   -2.165  0.986   0.847
H14   -2.560  -0.692  0.474
H15   -0.224  -1.397  -1.276
H16   1.006   -1.787  -0.068
H17   -0.645  -2.386  0.112
H18   -1.034  -1.513  2.310
H19   0.652   -0.984  2.363
H20   -0.648  0.159   2.723
H21   0.195   1.683   1.129
H22   1.394   2.448   -0.787

0.300 eV higher:
atom  x (Å)   y (Å)   z (Å)
C1    -1.863  0.122   0.272
C2    -0.438  -0.298  0.610
C3    -0.008  -1.528  -0.232
C4    -0.396  -0.675  2.062
C5    0.474   0.889   0.454
O6    1.886   0.718   0.334
C7    1.227   1.373   -0.692
C8    1.283   0.749   -2.102
F9    1.939   1.628   -2.896
F10   1.856   -0.406  -2.119
F11   0.048   0.587   -2.626
H12   -1.940  0.369   -0.830
H13   -2.151  0.951   0.809
H14   -2.549  -0.688  0.479
H15   -0.211  -1.408  -1.285
H16   1.022   -1.749  -0.041
H17   -0.632  -2.383  0.126
H18   -1.033  -1.528  2.311
H19   0.630   -0.967  2.344
H20   -0.661  0.208   2.709
H21   0.180   1.671   1.110
H22   1.416   2.433   -0.784

## COP(=O)(OC)OCC(F)F

0.262 eV higher:
atom  x (Å)   y (Å)   z (Å)
C1    0.369   -1.686  2.041
O2    -0.664  -0.741  1.621
P3    -0.308  0.194   0.448
O4    0.948   0.868   0.502
O5    -1.564  1.159   0.388
C6    -1.614  2.259   1.274
O7    -0.482  -0.735  -0.803
C8    0.007   -0.253  -2.075
C9    1.488   -0.644  -2.189
F10   1.655   -2.031  -2.122
F11   1.899   -0.224  -3.383
H12   -0.005  -2.187  2.933
H13   0.508   -2.429  1.280
H14   1.294   -1.191  2.243
H15   -2.436  2.931   0.901
H16   -1.864  1.928   2.301
H17   -0.671  2.859   1.212
H18   -0.078  0.800   -2.222
H19   -0.533  -0.811  -2.836
H20   2.099   -0.188  -1.414

Relaxed:
atom  x (Å)   y (Å)   z (Å)
C1    0.351   -1.687  2.040
O2    -0.656  -0.749  1.626
P3    -0.316  0.217   0.440
O4    0.978   0.890   0.507
O5    -1.571  1.152   0.375
C6    -1.624  2.285   1.257
O7    -0.508  -0.709  -0.823
C8    0.022   -0.278  -2.075
C9    1.485   -0.637  -2.186
F10   1.632   -1.984  -2.115
F11   1.912   -0.241  -3.413
H12   -0.030  -2.170  2.932
H13   0.512   -2.425  1.256
H14   1.279   -1.163  2.258
H15   -2.434  2.911   0.901
H16   -1.831  1.951   2.271
H17   -0.683  2.827   1.226
H18   -0.093  0.796   -2.205
H19   -0.528  -0.805  -2.850
H20   2.105   -0.177  -1.421

## CC#C[C@H]1N[C@H]1Cc1ccccc1

8.802 eV higher:
atom  x (Å)   y (Å)   z (Å)
C1    1.270   -1.864  3.452
C2    1.502   -1.628  1.912
C3    1.858   -1.552  0.914
C4    2.032   -1.319  -0.753
N5    1.589   -2.171  -1.661
C6    0.928   -0.872  -1.536
C7    -0.457  -0.918  -1.028
C8    -0.996  0.606   -0.860
C9    -0.506  1.117   0.289
C10   -0.980  2.442   0.512
C11   -1.755  3.344   -0.349
C12   -2.247  2.565   -1.462
C13   -1.689  1.259   -1.614
H14   0.474   -1.217  3.782
H15   0.780   -2.813  3.453
H16   2.084   -1.746  3.917
H17   2.893   -0.778  -0.837
H18   1.095   -2.916  -0.994
H19   1.142   -0.302  -2.512
H20   -1.177  -1.271  -1.940
H21   -0.632  -1.369  -0.286
H22   0.099   0.661   0.870
H23   -0.545  3.168   1.527
H24   -1.965  4.234   -0.094
H25   -2.657  3.052   -2.306
H26   -2.016  0.747   -2.554

Relaxed:
atom  x (Å)   y (Å)   z (Å)
C1    1.227   -1.943  3.385
C2    1.506   -1.686  1.975
C3    1.739   -1.469  0.810
C4    2.023   -1.216  -0.579
N5    1.620   -2.219  -1.597
C6    0.920   -0.933  -1.540
C7    -0.518  -0.863  -1.094
C8    -0.956  0.556   -0.836
C9    -0.491  1.248   0.284
C10   -0.872  2.565   0.510
C11   -1.722  3.211   -0.382
C12   -2.188  2.532   -1.502
C13   -1.805  1.212   -1.724
H14   0.460   -1.266  3.757
H15   0.880   -2.963  3.529
H16   2.125   -1.802  3.983
H17   2.990   -0.775  -0.777
H18   1.051   -2.918  -1.129
H19   1.169   -0.280  -2.368
H20   -1.147  -1.303  -1.870
H21   -0.638  -1.464  -0.190
H22   0.173   0.747   0.978
H23   -0.507  3.087   1.383
H24   -2.019  4.235   -0.207
H25   -2.848  3.025   -2.200
H26   -2.172  0.684   -2.596

## CC(=O)ONCCl

Relaxed:
atom  x (Å)   y (Å)   z (Å)
C1    1.558   1.642   -0.175
C2    0.448   0.881   0.480
O3    0.274   0.735   1.660
O4    -0.384  0.369   -0.459
N5    -1.457  -0.397  0.099
C6    -1.325  -1.729  -0.379
Cl7   0.190   -2.574  0.133
H8    1.146   2.428   -0.803
H9    2.133   0.970   -0.808
H10   2.194   2.068   0.592
H11   -1.300  -0.351  1.107
H12   -2.154  -2.306  0.017
H13   -1.324  -1.738  -1.462

0.299 eV higher:
atom  x (Å)   y (Å)   z (Å)
C1    1.565   1.637   -0.197
C2    0.430   0.874   0.449
O3    0.255   0.744   1.670
O4    -0.405  0.357   -0.503
N5    -1.418  -0.410  0.103
C6    -1.321  -1.724  -0.312
Cl7   0.181   -2.557  0.179
H8    1.117   2.439   -0.783
H9    2.161   0.989   -0.812
H10   2.177   2.071   0.582
H11   -1.283  -0.391  1.100
H12   -2.139  -2.325  0.000
H13   -1.293  -1.716  -1.470

## N[C@H]1C[C@@H]1[C@H]1CO1

Relaxed:
atom  x (Å)   y (Å)   z (Å)
N1    0.925   1.157   1.777
C2    0.343   0.882   0.488
C3    1.295   0.722   -0.660
C4    0.596   -0.479  -0.079
C5    -0.454  -1.167  -0.877
C6    -1.850  -1.215  -0.445
O7    -1.436  -0.327  -1.490
H8    1.108   2.146   1.878
H9    0.291   0.891   2.518
H10   -0.614  1.325   0.236
H11   2.345   0.840   -0.442
H12   0.961   1.065   -1.627
H13   1.205   -1.128  0.535
H14   -0.104  -1.962  -1.527
H15   -2.490  -2.026  -0.765
H16   -2.122  -0.724  0.482

0.626 eV higher:
atom  x (Å)   y (Å)   z (Å)
N1    0.997   1.107   1.780
C2    0.358   0.882   0.479
C3    1.342   0.702   -0.699
C4    0.612   -0.452  -0.113
C5    -0.470  -1.219  -0.889
C6    -1.844  -1.196  -0.459
O7    -1.382  -0.367  -1.497
H8    1.124   2.192   1.905
H9    0.289   0.931   2.459
H10   -0.586  1.318   0.223
H11   2.300   0.873   -0.406
H12   0.942   1.070   -1.598
H13   1.204   -1.080  0.578
H14   -0.060  -1.881  -1.565
H15   -2.482  -2.021  -0.742
H16   -2.172  -0.697  0.436

## NC(=O)CC(=O)[C@H](O)CO

0.371 eV higher:
atom  x (Å)   y (Å)   z (Å)
N1    1.939   -1.156  1.655
C2    0.850   -1.124  0.874
O3    -0.284  -1.177  1.412
C4    1.088   -1.066  -0.566
C5    -0.156  -0.421  -1.292
O6    -0.820  -1.141  -2.007
C7    -0.458  1.005   -1.005
O8    0.471   1.599   -0.113
C9    -1.851  1.175   -0.447
O10   -1.905  1.067   0.967
H11   1.871   -1.197  2.713
H12   2.859   -1.050  1.265
H13   1.974   -0.457  -0.808
H14   1.211   -2.084  -0.935
H15   -0.410  1.508   -1.959
H16   0.021   1.691   0.696
H17   -2.562  0.486   -0.951
H18   -2.238  2.210   -0.658
H19   -1.600  0.168   1.202

Relaxed:
atom  x (Å)   y (Å)   z (Å)
N1    1.976   -1.184  1.667
C2    0.857   -1.120  0.916
O3    -0.261  -1.157  1.409
C4    1.066   -1.062  -0.582
C5    -0.152  -0.464  -1.254
O6    -0.847  -1.108  -2.003
C7    -0.463  1.008   -0.994
O8    0.478   1.602   -0.129
C9    -1.885  1.192   -0.452
O10   -1.902  1.056   0.954
H11   1.877   -1.205  2.665
H12   2.883   -1.053  1.265
H13   1.950   -0.470  -0.817
H14   1.191   -2.076  -0.957
H15   -0.398  1.492   -1.972
H16   0.017   1.699   0.715
H17   -2.552  0.487   -0.950
H18   -2.218  2.206   -0.658
H19   -1.618  0.157   1.176

## CC(=O)O[C@H](Cc1ccccc1)C(=O)O

2.003 eV higher:
atom  x (Å)   y (Å)   z (Å)
C1    -0.569  -0.179  -3.546
C2    -0.844  0.851   -2.342
O3    -0.976  1.959   -2.357
O4    -0.866  0.050   -1.219
C5    -1.227  0.816   -0.016
C6    -0.993  -0.067  1.167
C7    0.476   -0.540  1.275
C8    0.976   -1.649  0.754
C9    2.252   -2.066  0.845
C10   3.250   -1.251  1.463
C11   2.812   -0.056  2.129
C12   1.366   0.285   1.925
C13   -2.583  1.259   -0.056
O14   -3.428  0.784   -0.786
O15   -2.842  2.316   0.808
H16   0.219   -0.805  -3.294
H17   -0.397  0.450   -4.406
H18   -1.513  -0.731  -3.675
H19   -0.381  1.712   0.050
H20   -1.709  -0.961  1.121
H21   -1.208  0.449   2.099
H22   0.261   -2.357  0.275
H23   2.601   -2.938  0.442
H24   4.247   -1.525  1.579
H25   3.467   0.643   2.588
H26   1.039   1.213   2.355
H27   -3.739  2.521   0.766

Relaxed:
atom  x (Å)   y (Å)   z (Å)
C1    -0.574  -0.133  -3.506
C2    -0.797  0.764   -2.331
O3    -0.928  1.959   -2.362
O4    -0.852  0.051   -1.182
C5    -1.151  0.814   -0.025
C6    -0.932  -0.087  1.186
C7    0.505   -0.508  1.317
C8    0.948   -1.709  0.766
C9    2.284   -2.081  0.862
C10   3.195   -1.251  1.506
C11   2.762   -0.050  2.058
C12   1.425   0.316   1.963
C13   -2.593  1.281   -0.085
O14   -3.442  0.832   -0.802
O15   -2.812  2.249   0.823
H16   0.220   -0.843  -3.294
H17   -0.334  0.466   -4.376
H18   -1.488  -0.695  -3.689
H19   -0.507  1.692   0.023
H20   -1.579  -0.959  1.084
H21   -1.249  0.464   2.072
H22   0.242   -2.352  0.258
H23   2.614   -3.016  0.431
H24   4.235   -1.540  1.582
H25   3.463   0.597   2.566
H26   1.091   1.251   2.398
H27   -3.746  2.484   0.753